# Computed reaction energies (gas phase, 298.15 K, ±3 kJ/mol)

reaction	type	ΔH (kJ/mol)	Gibbs energy of reaction (kJ/mol)
CN(CC#N)C(=O)CBr + water, O = CN(CC(N)=O)C(=O)CBr	addition of water to the C≡N bond	-96	-45
CN(CC#N)C(=O)CBr + water, O = CNCC#N + O=C(O)CBr	hydrolysis of the C(=O)-N bond	22	17
CN(CC#N)C(=O)CBr + methane, C = acetonitrile, CC#N + CN(C)C(=O)CBr	exchange of groups with methane	-4	-10
CN(CC#N)C(=O)CBr + chlorine, ClCl = CN(C(=O)CBr)C(Cl)C#N + hydrogen chloride, Cl	chlorination of a saturated carbon	-107	-102
CN(CC#N)C(=O)CBr + methane, C = bromomethane, CBr + CC(=O)N(C)CC#N	exchange of groups with methane	0	-5
CN(CC#N)C(=O)CBr + ammonia, N = CN(CC#N)C(=O)CN + hydrogen bromide, Br	exchange of bromine for amino	7	8
CN(CC#N)C(=O)CBr + hydrogen chloride, Cl = CN(CC#N)C(=O)CCl + hydrogen bromide, Br	exchange of bromine for chlorine	11	11
CN(CC#N)C(=O)CBr + chlorine, ClCl = N#CCN(CCl)C(=O)CBr + hydrogen chloride, Cl	chlorination of a saturated carbon	-125	-119